Calculated electron affinities of radicals (gas phase, 298.15 K, machine-learned potential, ±0.5 kcal/mol)

radical	anion	electron affinity (kcal/mol)
N#C[C]1CC(F)N1CN	N#C[C-]1CC(F)N1CN	34.1
N#CC1CC(F)N1C[NH]	N#CC1CC(F)N1C[NH-]	41.6
CC(C)CN(C)C(=O)[CH]Br	CC(C)CN(C)C(=O)[CH-]Br	43.9
COCCC[CH]C(=O)OC	COCCC[CH-]C(=O)OC	38.7
[CH2]C(=O)C1CCCC(C(N)=O)N1	[CH2-]C(=O)C1CCCC(C(N)=O)N1	53.0
CC(=O)C1CCC[C](C(N)=O)N1	CC(=O)C1CCC[C-](C(N)=O)N1	30.3
CC(=O)C1CCCC(C([NH])=O)N1	CC(=O)C1CCCC(C([NH-])=O)N1	73.1
CC(=O)C1CCCC(C(N)=O)[N]1	CC(=O)C1CCCC(C(N)=O)[N-]1	43.7
[CH2]S(=O)(=O)c1ccc(C=C)o1	C=Cc1ccc(S([CH2-])(=O)=O)o1	58.1
[CH2]S(=O)(=O)n1cccc1	[CH2-]S(=O)(=O)n1cccc1	63.0
CC(C)[CH]C(=O)NCC1CC1	CC(C)[CH-]C(=O)NCC1CC1	34.2
CC(C)CC(=O)[N]CC1CC1	CC(C)CC(=O)[N-]CC1CC1	64.6
C[Si](C)(C)c1cc([CH]C(=O)O)n[nH]1	C[Si](C)(C)c1cc([CH-]C(=O)O)n[nH]1	42.5
C[Si](C)(C)c1cc(CC([O])=O)n[nH]1	C[Si](C)(C)c1cc(CC(=O)[O-])n[nH]1	79.6
C[Si](C)(C)C1=CC(CC(=O)O)=N[N]1	C[Si](C)(C)c1cc(CC(=O)O)n[n-]1	87.5